## Reaction enthalpies from bond strengths (calculated, gas phase, 298.15 K, bond dissociation enthalpies in kcal/mol, machine-learned potential, ±0.5 kcal/mol)

CCC(O)C(C)=O + ammonia (N) → CC(=O)C(N)O + ethane (CC): ΔH 4.7 kcal/mol
  broken: C-C in CCC(O)C(C)=O 71.6, N-H in ammonia (N) 107.2
  formed: C-N in CC(=O)C(N)O 73.1, C-H in ethane (CC) 101.0

COC(O)C(C)=O + ammonia (N) → CON + CC(=O)CO: ΔH 44.2 kcal/mol
  broken: O-C in COC(O)C(C)=O 73.2, N-H in ammonia (N) 107.2
  formed: O-N in CON 55.3, C-H in CC(=O)CO 80.9